Proton affinities (calculated, gas phase, 298.15 K, ±0.019 eV)

NCCC1CO1:

ion formed: atom; proton affinity (eV)
[NH3+]CCC1CO1: N; 9.821

C=CCCC(=S)C#N:

C=CCCC(=S)C#[NH+]: N; 8.094
C=CCCC(=[SH+])C#N: S; 8.059